# Isomers (computed, gas phase, 298.15 K)

## C6H7F3O3 (±0.9 kJ/mol)

isomer	ΔH relative to the lowest isomer listed (kJ/mol)
O=C(O)[C@@H]1CC[C@H](C(F)(F)F)O1	2.0
O=C(O)[C@@H]1CC[C@@H](C(F)(F)F)O1	0.0

## C11H18O2 (±1 kJ/mol)

isomer	ΔH relative to the lowest isomer listed (kJ/mol)
C=C(CO/C=C\C(C)(C)C)[C@@H]1CO1	7.3
C=C(CO/C=C/C(C)(C)C)[C@@H]1CO1	0.0

## C18H31ClN2O2S (±1.4 kJ/mol)

isomer	ΔH relative to the lowest isomer listed (kJ/mol)
CN[C@@H]1O[C@@H](O)S[C@H]2CC[C@](Cl)(/C=C\[C@@H]3CCCNC3)CCC[C@@H]12	27.9
CN[C@@H]1O[C@@H](O)S[C@@H]2CC[C@](Cl)(/C=C\[C@H]3CCCNC3)CCC[C@@H]12	10.4
CN[C@@H]1O[C@@H](O)S[C@@H]2CC[C@](Cl)(/C=C/[C@H]3CCCNC3)CCC[C@@H]12	7.7
CN[C@@H]1O[C@@H](O)S[C@@H]2CC[C@](Cl)(/C=C/[C@@H]3CCCNC3)CCC[C@@H]12	0.0

## C10H14O3 (±1 kJ/mol)

isomer	ΔH relative to the lowest isomer listed (kJ/mol)
CC(=O)[C@@H]1CCC=C[C@@H]1CC(=O)O	5.1
CC(=O)[C@@H]1CCC=C[C@H]1CC(=O)O	0.0

## C5H3F2N (±1.5 kJ/mol)

isomer	ΔH relative to the lowest isomer listed (kJ/mol)
N#C[C@@H]1C=C1C(F)F	282.3
N#CC=C=CC(F)F	201.0
Fc1cccc(F)n1	0.0

## C9H18N2O2Si (±3 kJ/mol)

isomer	ΔH relative to the lowest isomer listed (kJ/mol)
Cc1cc(NO[C@@H](N)[Si](C)(C)C)co1	301.5
CC(C)(C)OC[Si](C)(C)c1cnno1	269.3
C[Si](C)(C[C@@H](CN)CO)c1ccon1	227.8
CN(C)[C@@H]1C(=O)NC(=O)[C@H]1[Si](C)(C)C	0.0

## C14H20OSi (±3 kJ/mol)

isomer	ΔH relative to the lowest isomer listed (kJ/mol)
C[Si](C)(C)/C=C/[C@@H]1C[C@@H]1Oc1ccccc1	102.6
C[Si](C)(C)/C(=C\Oc1ccccc1)C1CC1	100.6
C[Si](C)(C)[C@@H]1C[C@H]1/C=C\Oc1ccccc1	98.4
C[Si](C)(C)C1=CCC[C@@H]1Oc1ccccc1	0.0

## C8H13O3P (±0.9 kJ/mol)

isomer	ΔH relative to the lowest isomer listed (kJ/mol)
C=C(CO/C=C\C(=O)O)P(C)C	11.4
C=C(CO/C=C/C(=O)O)P(C)C	0.0